Calculated heats of reaction (gas phase, 298.15 K, machine-learned potential, ±3 kJ/mol)

| reaction | reaction enthalpy (kJ/mol) | ΔG (kJ/mol) |
| --- | --- | --- |
| COC(=O)c1ccc(C(=O)O)s1 + chlorine, ClCl ⇌ COC(=O)c1sc(C(=O)O)cc1Cl + hydrogen chloride, Cl | -103 | -101 |
| COC(=O)c1ccc(C(C)(C)C)s1 + chlorine, ClCl ⇌ CC(C)(C)c1ccc(C(=O)OCCl)s1 + hydrogen chloride, Cl | -118 | -114 |
| COC(=O)c1ccc(CN)s1 + methane, C ⇌ methyl formate, COC=O + Cc1ccc(CN)s1 | 41 | 30 |
| COC(=O)c1ccc(Cc2ccccc2)s1 + chlorine, ClCl ⇌ COC(=O)c1ccc(Cc2ccc(Cl)cc2)s1 + hydrogen chloride, Cl | -122 | -119 |
| COC(=O)c1ccc(F)s1 + nitric acid, O[N+](=O)[O-] ⇌ COC(=O)c1sc(F)cc1[N+](=O)[O-] + water, O | -84 | -79 |
| COC(=O)c1ccc(N)s1 + chlorine, ClCl ⇌ COC(=O)c1cc(Cl)c(N)s1 + hydrogen chloride, Cl | -120 | -118 |